Computed bond strengths (gas phase, 298.15 K, some bonds left out, machine-learned potential, ±2 kJ/mol):

**Nc1cc2cccc(C=O)c2[nH]1**

bond: radicals formed; bond dissociation enthalpy (kJ/mol)
- C-N: [NH2] + O=Cc1cccc2c[c][nH]c12; 461.9
- C-C: Nc1cc2ccc[c]c2[nH]1 + [CH]=O; 442.5
- N-H: [NH]c1cc2cccc(C=O)c2[nH]1 + [H]; 341.9
- C-H: Nc1[c]c2cccc(C=O)c2[nH]1 + [H]; 504.7
- C-H: Nc1cc2[c]ccc(C=O)c2[nH]1 + [H]; 472.1
- C-H: Nc1cc2c[c]cc(C=O)c2[nH]1 + [H]; 473.7
- C-H: Nc1cc2cc[c]c(C=O)c2[nH]1 + [H]; 476.3
- C-H: Nc1cc2cccc([C]=O)c2[nH]1 + [H]; 386.0
- N-H: NC1=Cc2cccc(C=O)c2[N]1 + [H]; 368.9

**COC(=O)c1ccc(C2CC2)cc1[N+](=O)[O-]**

- C-O: [CH3] + [O]C(=O)c1ccc(C2CC2)cc1[N+](=O)[O-]; 373.6
- C-C: CO[C]=O + O=[N+]([O-])c1[c]ccc(C2CC2)c1; 437.2
- C-C: COC(=O)c1cc[c]cc1[N+](=O)[O-] + [CH]1CC1; 479.5
- C-H: [CH2]OC(=O)c1ccc(C2CC2)cc1[N+](=O)[O-] + [H]; 418.0
- C-H: COC(=O)c1[c]cc(C2CC2)cc1[N+](=O)[O-] + [H]; 480.0
- C-H: COC(=O)c1c[c]c(C2CC2)cc1[N+](=O)[O-] + [H]; 475.6
- C-H: COC(=O)c1ccc([C]2CC2)cc1[N+](=O)[O-] + [H]; 408.3
- C-H: COC(=O)c1ccc(C2[CH]C2)cc1[N+](=O)[O-] + [H]; 455.1
- C-H: COC(=O)c1ccc(C2CC2)[c]c1[N+](=O)[O-] + [H]; 481.0
- C-N: COC(=O)c1[c]cc(C2CC2)cc1 + O=[N+][O-]; 284.4

**CC(C)(CC(N)=O)C(=O)O**

- C-C: [CH3] + C[C](CC(N)=O)C(=O)O; 329.5
- C-C: C[C](C)C(=O)O + [CH2]C(N)=O; 324.3
- C-C: [CH2]C(C)(C)C(=O)O + N[C]=O; 373.6
- C-N: CC(C)(C[C]=O)C(=O)O + [NH2]; 419.9
- C-C: C[C](C)CC(N)=O + O=[C]O; 380.2
- C-O: CC(C)([C]=O)CC(N)=O + [OH]; 458.2
- C-H: [CH2]C(C)(CC(N)=O)C(=O)O + [H]; 428.8
- C-H: CC(C)([CH]C(N)=O)C(=O)O + [H]; 399.3
- N-H: CC(C)(CC([NH])=O)C(=O)O + [H]; 473.7
- O-H: CC(C)(CC(N)=O)C([O])=O + [H]; 459.2

**C#CC(C)O**

- C-C: [C]#C + C[CH]O; 498.6
- C-C: C#C[CH]O + [CH3]; 316.4
- C-O: C#C[CH]C + [OH]; 344.7
- C-H: [C]#CC(C)O + [H]; 557.3
- C-H: C#C[C](C)O + [H]; 345.4
- C-H: C#CC([CH2])O + [H]; 432.8
- O-H: C#CC(C)[O] + [H]; 449.9

**C#CN1C=CC=CC1**

- C-N: [C]#C + C1=CC[N]C=C1; 394.2
- C-H: [C]#CN1C=CC=CC1 + [H]; 477.0
- C-H: C#CN1[C]=CC=CC1 + [H]; 465.4
- C-H: C#CN1C=[C]C=CC1 + [H]; 484.7
- C-H: C#CN1C=CC=[C]C1 + [H]; 469.2
- C-H: C#CN1[CH]C=CC=C1 + [H]; 289.4

**OC1CCCC1S**

- C-O: [OH] + SC1[CH]CCC1; 395.8
- C-S: OC1[CH]CCC1 + [SH]; 310.9
- O-H: [O]C1CCCC1S + [H]; 445.1
- C-H: O[C]1CCCC1S + [H]; 388.7
- C-H: OC1[CH]CCC1S + [H]; 411.7
- C-H: OC1C[CH]CC1S + [H]; 405.6
- C-H: OC1CC[CH]C1S + [H]; 404.1
- C-H: OC1CCC[C]1S + [H]; 386.3
- S-H: OC1CCCC1[S] + [H]; 364.5

**CSC1CCCSCC1**

- C-S: [CH3] + [S]C1CCCSCC1; 296.7
- C-S: C[S] + [CH]1CCCSCC1; 289.5
- C-H: [CH2]SC1CCCSCC1 + [H]; 387.4
- C-H: CS[C]1CCCSCC1 + [H]; 377.5
- C-H: CSC1[CH]CCSCC1 + [H]; 400.3
- C-H: CSC1C[CH]CSCC1 + [H]; 404.2
- C-H: CSC1CC[CH]SCC1 + [H]; 387.4
- C-H: CSC1C[CH]SCCC1 + [H]; 379.7
- C-H: CSC1[CH]CSCCC1 + [H]; 398.6

**COC(=O)c1cccnc1C(N)=O**

- C-O: [CH3] + NC(=O)c1ncccc1C([O])=O; 372.5
- C-O: C[O] + NC(=O)c1ncccc1[C]=O; 408.5
- C-C: CO[C]=O + NC(=O)c1[c]cccn1; 436.1
- C-C: COC(=O)c1[c]nccc1 + N[C]=O; 397.8
- C-N: COC(=O)c1cccnc1[C]=O + [NH2]; 414.5
- C-H: [CH2]OC(=O)c1cccnc1C(N)=O + [H]; 418.7
- C-H: COC(=O)c1[c]ccnc1C(N)=O + [H]; 474.7
- C-H: COC(=O)c1c[c]cnc1C(N)=O + [H]; 477.1
- C-H: COC(=O)c1cc[c]nc1C(N)=O + [H]; 453.7
- N-H: COC(=O)c1cccnc1C([NH])=O + [H]; 483.9